Computed bond lengths and angles of CS[C@H]1CS[C@@H](C#Cc2ccc(NC(C)=O)cc2)[C@H]1/C=N/O (gas phase, atoms numbered as in the SMILES, hydrogens last)

| bond | length (Å) |
| --- | --- |
| C1-S2 | 1.801 |
| S2-C3 | 1.806 |
| C3-C4 | 1.527 |
| C4-S5 | 1.821 |
| S5-C6 | 1.842 |
| C6-C7 | 1.451 |
| C7#C8 | 1.209 |
| C8-C9 | 1.428 |
| C9:C10 | 1.399 |
| C10:C11 | 1.383 |
| C11:C12 | 1.398 |
| C12-N13 | 1.404 |
| N13-C14 | 1.372 |
| C14-C15 | 1.511 |
| C14=O16 | 1.214 |
| C12:C17 | 1.396 |
| C17:C18 | 1.388 |
| C6-C19 | 1.543 |
| C19-C20 | 1.493 |
| C20=N21 | 1.273 |
| N21-O22 | 1.402 |
| C19-C3 | 1.534 |
| C18:C9 | 1.397 |

| angle | value (degrees) |
| --- | --- |
| C1-S2-C3 | 99.9 |
| S2-C3-C4 | 108.5 |
| S2-C3-C19 | 115.1 |
| C4-C3-C19 | 107.4 |
| C3-C4-S5 | 106.5 |
| C4-S5-C6 | 94.0 |
| S5-C6-C7 | 111.3 |
| S5-C6-C19 | 105.7 |
| C7-C6-C19 | 113.4 |
| C6-C7-C8 | 177.2 |
| C7-C8-C9 | 178.3 |
| C8-C9-C10 | 121.1 |
| C8-C9-C18 | 120.3 |
| C10-C9-C18 | 118.6 |